# Bond dissociation enthalpy by substituent, computed (gas phase, 298.15 K, from a machine-learned potential, ±2 kJ/mol)

substituent,molecule,product,bond dissociation enthalpy (kJ/mol)
trifluoromethyl,O=C(OCC(F)(F)F)C(O)[N+](=O)[O-],O=C(O[CH]C(F)(F)F)C(O)[N+](=O)[O-] + [H],425
mercapto,O=C(OCS)C(O)[N+](=O)[O-],O=C(O[CH]S)C(O)[N+](=O)[O-] + [H],408
cyano,N#CCOC(=O)C(O)[N+](=O)[O-],N#C[CH]OC(=O)C(O)[N+](=O)[O-] + [H],387
carboxy,O=C(O)COC(=O)C(O)[N+](=O)[O-],O=C(O)[CH]OC(=O)C(O)[N+](=O)[O-] + [H],401
methylsulfonyl,CS(=O)(=O)COC(=O)C(O)[N+](=O)[O-],CS(=O)(=O)[CH]OC(=O)C(O)[N+](=O)[O-] + [H],425
aminomethyl,NCCOC(=O)C(O)[N+](=O)[O-],NC[CH]OC(=O)C(O)[N+](=O)[O-] + [H],416
acetyl,CC(=O)COC(=O)C(O)[N+](=O)[O-],CC(=O)[CH]OC(=O)C(O)[N+](=O)[O-] + [H],395
hydroxymethyl,O=C(OCCO)C(O)[N+](=O)[O-],O=C(O[CH]CO)C(O)[N+](=O)[O-] + [H],419
methoxy,COCOC(=O)C(O)[N+](=O)[O-],CO[CH]OC(=O)C(O)[N+](=O)[O-] + [H],415
cyclopropyl,O=C(OCC1CC1)C(O)[N+](=O)[O-],O=C(O[CH]C1CC1)C(O)[N+](=O)[O-] + [H],406
tert-butyl,CC(C)(C)COC(=O)C(O)[N+](=O)[O-],CC(C)(C)[CH]OC(=O)C(O)[N+](=O)[O-] + [H],419
hydroxy,O=C(OCO)C(O)[N+](=O)[O-],O=C(O[CH]O)C(O)[N+](=O)[O-] + [H],420
nitro,O=C(OC[N+](=O)[O-])C(O)[N+](=O)[O-],O=C(O[CH][N+](=O)[O-])C(O)[N+](=O)[O-] + [H],424
dimethylamino,CN(C)COC(=O)C(O)[N+](=O)[O-],CN(C)[CH]OC(=O)C(O)[N+](=O)[O-] + [H],404
H,COC(=O)C(O)[N+](=O)[O-],[CH2]OC(=O)C(O)[N+](=O)[O-] + [H],422
acetamido,CC(=O)NCOC(=O)C(O)[N+](=O)[O-],CC(=O)N[CH]OC(=O)C(O)[N+](=O)[O-] + [H],416
vinyl,C=CCOC(=O)C(O)[N+](=O)[O-],C=C[CH]OC(=O)C(O)[N+](=O)[O-] + [H],355
benzyl,O=C(OCCc1ccccc1)C(O)[N+](=O)[O-],O=C(O[CH]Cc1ccccc1)C(O)[N+](=O)[O-] + [H],419
chloro,O=C(OCCl)C(O)[N+](=O)[O-],O=C(O[CH]Cl)C(O)[N+](=O)[O-] + [H],416
fluoro,O=C(OCF)C(O)[N+](=O)[O-],O=C(O[CH]F)C(O)[N+](=O)[O-] + [H],430
acetoxy,CC(=O)OCOC(=O)C(O)[N+](=O)[O-],CC(=O)O[CH]OC(=O)C(O)[N+](=O)[O-] + [H],432
isopropyl,CC(C)COC(=O)C(O)[N+](=O)[O-],CC(C)[CH]OC(=O)C(O)[N+](=O)[O-] + [H],417
formyl,O=CCOC(=O)C(O)[N+](=O)[O-],O=C[CH]OC(=O)C(O)[N+](=O)[O-] + [H],386
ethynyl,C#CCOC(=O)C(O)[N+](=O)[O-],C#C[CH]OC(=O)C(O)[N+](=O)[O-] + [H],372
ethyl,CCCOC(=O)C(O)[N+](=O)[O-],CC[CH]OC(=O)C(O)[N+](=O)[O-] + [H],416
methylthio,CSCOC(=O)C(O)[N+](=O)[O-],CS[CH]OC(=O)C(O)[N+](=O)[O-] + [H],401
methoxycarbonyl,COC(=O)COC(=O)C(O)[N+](=O)[O-],COC(=O)[CH]OC(=O)C(O)[N+](=O)[O-] + [H],403
carbamoyl,NC(=O)COC(=O)C(O)[N+](=O)[O-],NC(=O)[CH]OC(=O)C(O)[N+](=O)[O-] + [H],400
bromo,O=C(OCBr)C(O)[N+](=O)[O-],O=C(O[CH]Br)C(O)[N+](=O)[O-] + [H],420
methyl,CCOC(=O)C(O)[N+](=O)[O-],C[CH]OC(=O)C(O)[N+](=O)[O-] + [H],414
phenyl,O=C(OCc1ccccc1)C(O)[N+](=O)[O-],O=C(O[CH]c1ccccc1)C(O)[N+](=O)[O-] + [H],368
amino,NCOC(=O)C(O)[N+](=O)[O-],N[CH]OC(=O)C(O)[N+](=O)[O-] + [H],409